Reaction enthalpies from bond strengths, calculated (isolated molecules, 298.15 K, bond dissociation enthalpies in kcal/mol, ±0.6 kcal/mol)

CCCNS(=O)(=O)c1cccc(Cl)c1 + BrBr (bromine) -> Br (hydrogen bromide) + CC(Br)CNS(=O)(=O)c1cccc(Cl)c1: ΔH -14.2 kcal/mol
  broken: H-C in CCCNS(=O)(=O)c1cccc(Cl)c1 99.2, Br-Br in BrBr (bromine) 46.0
  formed: H-Br in Br (hydrogen bromide) 87.2, C-Br in CC(Br)CNS(=O)(=O)c1cccc(Cl)c1 72.2

CCCNS(=O)(=O)c1cccc(S(C)(=O)=O)c1 + OO (hydrogen peroxide) -> CS(=O)(=O)c1cccc(S(=O)(=O)NCCCO)c1 + O (water): ΔH -63.5 kcal/mol
  broken: C-H in CCCNS(=O)(=O)c1cccc(S(C)(=O)=O)c1 101.9, O-O in OO (hydrogen peroxide) 50.1
  formed: C-O in CS(=O)(=O)c1cccc(S(=O)(=O)NCCCO)c1 96.9, H-O in O (water) 118.6

CCCNS(=O)(=O)c1ccccc1 + N (ammonia) -> CCCNS(=O)(=O)c1cccc(N)c1 + [H][H] (hydrogen): ΔH 10.9 kcal/mol
  broken: C-H in CCCNS(=O)(=O)c1ccccc1 113.1, N-H in N (ammonia) 107.2
  formed: C-N in CCCNS(=O)(=O)c1cccc(N)c1 105.3, H-H in [H][H] (hydrogen) 104.1